## Conformers (calculated, isolated molecules, atoms numbered as in the SMILES, hydrogens last, ±0.4 kJ/mol)

### O=C(N[C@H]1CS[C@@H](O)[C@@H](Cl)C1)N[C@H]1CCCCO1

| conformer | shape | energy above the lowest (kJ/mol) |
| --- | --- | --- |
| 1 | O1-C2-N3-C4 -13°; C2-N3-C4-C5 174°; S6-C7-O8-H24 51°; O1-C2-N12-C13 168°; C2-N12-C13-C14 -179°; hydrogen bond N3-H···O18 2.30 Å; hydrogen bond O8-H···O18 2.02 Å | 0.00 |
| 2 | O1-C2-N3-C4 -11°; C2-N3-C4-C5 163°; S6-C7-O8-H24 176°; O1-C2-N12-C13 -13°; C2-N12-C13-C14 77°; N3 on C4 equatorial; O8 on C7 axial; Cl10 on C9 equatorial; N12 on C13 axial | 5.80 |
| 3 | O1-C2-N3-C4 15°; C2-N3-C4-C5 148°; S6-C7-O8-H24 58°; O1-C2-N12-C13 162°; C2-N12-C13-C14 -66°; hydrogen bond N3-H···O18 1.97 Å | 10.61 |
| 4 | O1-C2-N3-C4 -5°; C2-N3-C4-C5 78°; S6-C7-O8-H24 -14°; O1-C2-N12-C13 -159°; C2-N12-C13-C14 165°; hydrogen bond N3-H···O18 2.09 Å | 11.41 |
| 5 | O1-C2-N3-C4 13°; C2-N3-C4-C5 68°; S6-C7-O8-H24 -176°; O1-C2-N12-C13 3°; C2-N12-C13-C14 80°; hydrogen bond N3-H···O8 2.09 Å | 11.47 |

### O=C(N[C@H]1CS[C@]2(CCO)CN[C@H]2C1)c1cccc(NO)c1

| conformer | shape | energy above the lowest (kJ/mol) |
| --- | --- | --- |
| 1 | O1-C2-N3-C4 -5°; C2-N3-C4-C5 129°; S6-C7-C8-C9 -177°; C7-C8-C9-O10 -67°; C8-C9-O10-H31 72°; N3 on C4 equatorial; C8 on C7 axial; C11 on C7 equatorial; N12 on C13 equatorial; hydrogen bond O10-H···N12 1.97 Å | 0.00 |
| 2 | O1-C2-N3-C4 -5°; C2-N3-C4-C5 156°; S6-C7-C8-C9 164°; C7-C8-C9-O10 62°; C8-C9-O10-H31 -75°; N3 on C4 equatorial; C8 on C7 axial; C11 on C7 equatorial; N12 on C13 equatorial; hydrogen bond O10-H···N12 1.98 Å | 5.92 |
| 3 | O1-C2-N3-C4 -5°; C2-N3-C4-C5 147°; S6-C7-C8-C9 -66°; C7-C8-C9-O10 -179°; C8-C9-O10-H31 62°; N3 on C4 equatorial; C8 on C7 axial; C11 on C7 equatorial; N12 on C13 equatorial | 12.40 |
| 4 | O1-C2-N3-C4 0°; C2-N3-C4-C5 151°; S6-C7-C8-C9 -67°; C7-C8-C9-O10 -179°; C8-C9-O10-H31 -178°; N3 on C4 equatorial; C8 on C7 axial; C11 on C7 equatorial; N12 on C13 equatorial | 14.95 |
| 5 | O1-C2-N3-C4 -3°; C2-N3-C4-C5 147°; S6-C7-C8-C9 174°; C7-C8-C9-O10 179°; C8-C9-O10-H31 -178°; N3 on C4 equatorial; C8 on C7 axial; C11 on C7 equatorial; N12 on C13 equatorial | 17.52 |

### O=C(N[C@H]1CS[C@]2(CCO)CN[C@@H]2C1)c1cccc(NO)c1

| conformer | shape | energy above the lowest (kJ/mol) |
| --- | --- | --- |
| 1 | O1-C2-N3-C4 12°; C2-N3-C4-C5 88°; S6-C7-C8-C9 56°; C7-C8-C9-O10 65°; C8-C9-O10-H31 171°; hydrogen bond N3-H···O10 2.04 Å | 0.00 |
| 2 | O1-C2-N3-C4 1°; C2-N3-C4-C5 -65°; S6-C7-C8-C9 166°; C7-C8-C9-O10 60°; C8-C9-O10-H31 -71°; hydrogen bond O10-H···N12 1.98 Å | 0.25 |
| 3 | O1-C2-N3-C4 1°; C2-N3-C4-C5 118°; S6-C7-C8-C9 -166°; C7-C8-C9-O10 -60°; C8-C9-O10-H31 69°; hydrogen bond O10-H···N12 2.00 Å | 1.58 |
| 4 | O1-C2-N3-C4 3°; C2-N3-C4-C5 -62°; S6-C7-C8-C9 -55°; C7-C8-C9-O10 85°; C8-C9-O10-H31 -55°; N3 on C4 equatorial; C8 on C7 axial; C11 on C7 axial; N12 on C13 axial | 2.00 |
| 5 | O1-C2-N3-C4 -3°; C2-N3-C4-C5 72°; S6-C7-C8-C9 -60°; C7-C8-C9-O10 -66°; C8-C9-O10-H31 -68° | 12.35 |

### O=C(N[C@H]1CS[C@H]2CCCCCC[C@@H]2C1)C1CCCCC1

| conformer | shape | energy above the lowest (kJ/mol) |
| --- | --- | --- |
| 1 | O1-C2-N3-C4 172°; C2-N3-C4-C5 155°; O1-C2-C16-C17 -30°; N3 on C4 axial; C8 on C7 equatorial; C13 on C14 equatorial; C2 on C16 equatorial | 0.00 |
| 2 | O1-C2-N3-C4 -2°; C2-N3-C4-C5 157°; O1-C2-C16-C17 -87° | 8.97 |
| 3 | O1-C2-N3-C4 -7°; C2-N3-C4-C5 150°; O1-C2-C16-C17 21° | 16.56 |
| 4 | O1-C2-N3-C4 -11°; C2-N3-C4-C5 151°; O1-C2-C16-C17 -11° | 17.09 |
| 5 | O1-C2-N3-C4 -7°; C2-N3-C4-C5 154°; O1-C2-C16-C17 -102° | 18.54 |

### O=C(N[C@H]1CS[C@@H]2CCCCCC[C@@H]2C1)C1CCCCC1

| conformer | shape | energy above the lowest (kJ/mol) |
| --- | --- | --- |
| 1 | O1-C2-N3-C4 6°; C2-N3-C4-C5 80°; O1-C2-C16-C17 -109° | 0.00 |
| 2 | O1-C2-N3-C4 2°; C2-N3-C4-C5 77°; O1-C2-C16-C17 -41° | 0.96 |
| 3 | O1-C2-N3-C4 -6°; C2-N3-C4-C5 155°; O1-C2-C16-C17 -134° | 1.72 |
| 4 | O1-C2-N3-C4 -4°; C2-N3-C4-C5 159°; O1-C2-C16-C17 -120° | 2.21 |
| 5 | O1-C2-N3-C4 2°; C2-N3-C4-C5 158°; O1-C2-C16-C17 50° | 11.96 |

### O=C(N[C@H]1CS[C@H]2SCCC[C@H](Br)[C@@H]21)c1nnc[nH]1

| conformer | shape | energy above the lowest (kJ/mol) |
| --- | --- | --- |
| 1 | O1-C2-N3-C4 -2°; C2-N3-C4-C5 -65°; O1-C2-C15-N16 179° | 0.00 |
| 2 | O1-C2-N3-C4 -1°; C2-N3-C4-C5 96°; O1-C2-C15-N16 179° | 2.94 |
| 3 | O1-C2-N3-C4 -3°; C2-N3-C4-C5 170°; O1-C2-C15-N16 179° | 9.08 |
| 4 | O1-C2-N3-C4 -2°; C2-N3-C4-C5 -64°; O1-C2-C15-N16 -179° | 15.75 |